Conformers, computed (gas phase, atoms numbered as in the SMILES, hydrogens last, from a machine-learned potential, ±0.004 eV)

OCc1cccc(/C=C\Cc2ccccc2)c1:

{"conformer": "1", "shape": "H18-O1-C2-C3 53°; O1-C2-C3-C4 68°; C6-C7-C8-C9 -146°; C8-C9-C10-C11 43°; C9-C10-C11-C12 -150°", "relative_energy_ev": 0.000}
{"conformer": "2", "shape": "H18-O1-C2-C3 -55°; O1-C2-C3-C4 -59°; C6-C7-C8-C9 145°; C8-C9-C10-C11 105°; C9-C10-C11-C12 161°", "relative_energy_ev": 0.016}
{"conformer": "3", "shape": "H18-O1-C2-C3 -47°; O1-C2-C3-C4 -72°; C6-C7-C8-C9 71°; C8-C9-C10-C11 55°; C9-C10-C11-C12 54°", "relative_energy_ev": 0.021}
{"conformer": "4", "shape": "H18-O1-C2-C3 -57°; O1-C2-C3-C4 133°; C6-C7-C8-C9 -143°; C8-C9-C10-C11 136°; C9-C10-C11-C12 105°", "relative_energy_ev": 0.036}
{"conformer": "5", "shape": "H18-O1-C2-C3 -52°; O1-C2-C3-C4 -58°; C6-C7-C8-C9 133°; C8-C9-C10-C11 -117°; C9-C10-C11-C12 71°", "relative_energy_ev": 0.051}

N#C[C@@H](N)C(=O)NC[N+](=O)[O-]:

{"conformer": "1", "shape": "C2-C3-N4-H13 -69°; C2-C3-C5-O6 26°; C3-C5-N7-C8 168°; C5-N7-C8-N9 -81°; N7-C8-N9-O10 179°; hydrogen bond N7-H···N4 2.16 Å", "relative_energy_ev": 0.000}
{"conformer": "2", "shape": "C2-C3-N4-H13 41°; C2-C3-C5-O6 40°; C3-C5-N7-C8 -166°; C5-N7-C8-N9 79°; N7-C8-N9-O10 -180°", "relative_energy_ev": 0.001}
{"conformer": "3", "shape": "C2-C3-N4-H13 61°; C2-C3-C5-O6 -168°; C3-C5-N7-C8 -172°; C5-N7-C8-N9 75°; N7-C8-N9-O10 3°", "relative_energy_ev": 0.041}
{"conformer": "4", "shape": "C2-C3-N4-H13 -154°; C2-C3-C5-O6 75°; C3-C5-N7-C8 171°; C5-N7-C8-N9 -81°; N7-C8-N9-O10 178°", "relative_energy_ev": 0.083}

CNCC(C)(C)c1ccnnc1O[C@@H](N)O[C@H]1CCCSCNC1:

{"conformer": "1", "shape": "C1-N2-C3-C4 -113°; N2-C3-C4-C5 58°; C3-C4-C7-C8 -122°; N11-C12-O13-C14 -6°; C12-O13-C14-N15 73°; hydrogen bond N15-H···N11 2.24 Å", "relative_energy_ev": 0.000}
{"conformer": "2", "shape": "C1-N2-C3-C4 -169°; N2-C3-C4-C5 63°; C3-C4-C7-C8 117°; N11-C12-O13-C14 3°; C12-O13-C14-N15 135°", "relative_energy_ev": 0.021}
{"conformer": "3", "shape": "C1-N2-C3-C4 171°; N2-C3-C4-C5 52°; C3-C4-C7-C8 115°; N11-C12-O13-C14 -12°; C12-O13-C14-N15 172°", "relative_energy_ev": 0.082}
{"conformer": "4", "shape": "C1-N2-C3-C4 174°; N2-C3-C4-C5 173°; C3-C4-C7-C8 -124°; N11-C12-O13-C14 -9°; C12-O13-C14-N15 168°", "relative_energy_ev": 0.086}
{"conformer": "5", "shape": "C1-N2-C3-C4 174°; N2-C3-C4-C5 55°; C3-C4-C7-C8 116°; N11-C12-O13-C14 -20°; C12-O13-C14-N15 156°", "relative_energy_ev": 0.200}

CN(C)CO/C=C\CCO:

{"conformer": "1", "shape": "C1-N2-C4-O5 -64°; N2-C4-O5-C6 -177°; C4-O5-C6-C7 -168°; C6-C7-C8-C9 -80°; C7-C8-C9-O10 72°", "relative_energy_ev": 0.000}
{"conformer": "2", "shape": "C1-N2-C4-O5 -170°; N2-C4-O5-C6 64°; C4-O5-C6-C7 177°; C6-C7-C8-C9 80°; C7-C8-C9-O10 -69°", "relative_energy_ev": 0.040}
{"conformer": "3", "shape": "C1-N2-C4-O5 -64°; N2-C4-O5-C6 -179°; C4-O5-C6-C7 179°; C6-C7-C8-C9 77°; C7-C8-C9-O10 60°", "relative_energy_ev": 0.048}
{"conformer": "4", "shape": "C1-N2-C4-O5 64°; N2-C4-O5-C6 166°; C4-O5-C6-C7 159°; C6-C7-C8-C9 102°; C7-C8-C9-O10 176°", "relative_energy_ev": 0.071}
{"conformer": "5", "shape": "C1-N2-C4-O5 65°; N2-C4-O5-C6 175°; C4-O5-C6-C7 168°; C6-C7-C8-C9 87°; C7-C8-C9-O10 -179°", "relative_energy_ev": 0.076}